# Conformers (computed, isolated molecules, atoms numbered as in the SMILES, hydrogens last, ±0.1 kcal/mol)

## c1cc(CCC[C@@]23CCO[C@H]2CCCSC3)ncn1

| conformer | shape | energy above the lowest (kcal/mol) |
| --- | --- | --- |
| 1 | C2-C3-C4-C5 -66°; C3-C4-C5-C6 -58°; C4-C5-C6-C7 -179°; C5-C6-C7-C8 71° | 0.00 |
| 2 | C2-C3-C4-C5 105°; C3-C4-C5-C6 178°; C4-C5-C6-C7 -178°; C5-C6-C7-C8 69° | 0.10 |
| 3 | C2-C3-C4-C5 110°; C3-C4-C5-C6 -179°; C4-C5-C6-C7 -174°; C5-C6-C7-C8 72° | 0.16 |
| 4 | C2-C3-C4-C5 71°; C3-C4-C5-C6 63°; C4-C5-C6-C7 -173°; C5-C6-C7-C8 -51° | 0.57 |
| 5 | C2-C3-C4-C5 134°; C3-C4-C5-C6 -62°; C4-C5-C6-C7 165°; C5-C6-C7-C8 59° | 0.84 |

## c1cc(CCC[C@@H]2C[C@@H]3CCNC[C@H]3C2)ccn1

| conformer | shape | energy above the lowest (kcal/mol) |
| --- | --- | --- |
| 1 | C2-C3-C4-C5 106°; C3-C4-C5-C6 -62°; C4-C5-C6-C7 -179°; C5-C6-C7-C8 -61°; C8 on C9 equatorial; C15 on C14 equatorial | 0.00 |
| 2 | C2-C3-C4-C5 70°; C3-C4-C5-C6 64°; C4-C5-C6-C7 -174°; C5-C6-C7-C8 -169°; C8 on C9 equatorial; C15 on C14 equatorial | 0.13 |
| 3 | C2-C3-C4-C5 72°; C3-C4-C5-C6 63°; C4-C5-C6-C7 -180°; C5-C6-C7-C8 -61°; C8 on C9 equatorial; C15 on C14 equatorial | 0.26 |
| 4 | C2-C3-C4-C5 -69°; C3-C4-C5-C6 -60°; C4-C5-C6-C7 -61°; C5-C6-C7-C8 -57°; C8 on C9 equatorial; C15 on C14 equatorial | 0.35 |
| 5 | C2-C3-C4-C5 -149°; C3-C4-C5-C6 171°; C4-C5-C6-C7 60°; C5-C6-C7-C8 -177°; C8 on C9 equatorial; C15 on C14 equatorial | 1.92 |